Calculated bond dissociation enthalpies (gas phase, 298.15 K, some bonds left out, from a machine-learned potential, ±0.5 kcal/mol)

NCC=COCc1ccco1:

bond	radicals formed	bond dissociation enthalpy (kcal/mol)
C-O	NCC=C[O] + [CH2]c1ccco1	45.3
C-N	[NH2] + [CH2]C=COCc1ccco1	69.8
C-H	N[CH]C=COCc1ccco1 + [H]	80.3
C-H	NCC=CO[CH]c1ccco1 + [H]	84.3
C-C	[CH2]N + [CH]=COCc1ccco1	94.5
C-O	[CH]=CCN + [O]Cc1ccco1	100.2
N-H	[NH]CC=COCc1ccco1 + [H]	100.7
C-H	NCC=[C]OCc1ccco1 + [H]	107.1
C-C	[CH2]OC=CCN + [c]1ccco1	108.3
C-H	NC[C]=COCc1ccco1 + [H]	109.8
C-H	NCC=COCc1c[c]co1 + [H]	119.8
C-H	NCC=COCc1cc[c]o1 + [H]	120.0
C-H	NCC=COCc1[c]cco1 + [H]	120.5

Nc1ccc(C=C(C2CCC2)C2CC2)cc1:

bond	radicals formed	bond dissociation enthalpy (kcal/mol)
C-H	Nc1ccc(C=C([C]2CCC2)C2CC2)cc1 + [H]	81.2
N-H	[NH]c1ccc(C=C(C2CCC2)C2CC2)cc1 + [H]	88.6
C-H	Nc1ccc(C=C([C]2CC2)C2CCC2)cc1 + [H]	92.5
C-C	Nc1ccc(C=[C]C2CC2)cc1 + [CH]1CCC1	96.6
C-H	Nc1ccc(C=C(C2[CH]CC2)C2CC2)cc1 + [H]	100.5
C-H	Nc1ccc(C=C(C2C[CH]C2)C2CC2)cc1 + [H]	100.9
C-H	Nc1ccc([C]=C(C2CCC2)C2CC2)cc1 + [H]	101.1
C-N	[NH2] + [c]1ccc(C=C(C2CCC2)C2CC2)cc1	104.1
C-C	Nc1ccc(C=[C]C2CCC2)cc1 + [CH]1CC1	105.4
C-H	Nc1ccc(C=C(C2[CH]C2)C2CCC2)cc1 + [H]	108.7
C-H	Nc1c[c]c(C=C(C2CCC2)C2CC2)cc1 + [H]	111.4
C-H	Nc1[c]cc(C=C(C2CCC2)C2CC2)cc1 + [H]	112.9
C-C	Nc1cc[c]cc1 + [CH]=C(C1CCC1)C1CC1	116.3

Fc1csc(S)n1:

bond	radicals formed	bond dissociation enthalpy (kcal/mol)
S-H	Fc1csc([S])n1 + [H]	78.2
C-S	Fc1cs[c]n1 + [SH]	87.6
C-H	Fc1[c]sc(S)n1 + [H]	121.0
C-F	[F] + Sc1n[c]cs1	126.9

CC(C)BC[SiH3]:

bond	radicals formed	bond dissociation enthalpy (kcal/mol)
C-C	[CH3] + C[CH]BC[SiH3]	76.8
C-H	C[C](C)BC[SiH3] + [H]	84.3
C-Si	[CH2]BC(C)C + [SiH3]	84.5
Si-H	CC(C)BC[SiH2] + [H]	90.2
C-H	CC(C)B[CH][SiH3] + [H]	97.4
C-B	C[CH]C + [BH]C[SiH3]	97.9
B-H	CC(C)[B]C[SiH3] + [H]	103.9
C-B	[BH]C(C)C + [CH2][SiH3]	106.1

OCc1ccc(Br)[nH]1:

bond	radicals formed	bond dissociation enthalpy (kcal/mol)
C-O	[OH] + [CH2]c1ccc(Br)[nH]1	79.6
C-H	O[CH]c1ccc(Br)[nH]1 + [H]	83.7
C-Br	OCc1cc[c][nH]1 + [Br]	86.8
N-H	OCC1=CC=C(Br)[N]1 + [H]	87.4
O-H	[O]Cc1ccc(Br)[nH]1 + [H]	105.6
C-C	[CH2]O + Brc1cc[c][nH]1	108.3
C-H	OCc1[c]cc(Br)[nH]1 + [H]	119.3
C-H	OCc1c[c]c(Br)[nH]1 + [H]	120.6

FC(F)(F)c1nccs1:

bond	radicals formed	bond dissociation enthalpy (kcal/mol)
C-C	F[C](F)F + [c]1nccs1	104.8
C-H	FC(F)(F)c1n[c]cs1 + [H]	114.7
C-F	[F] + F[C](F)c1nccs1	116.2
C-H	FC(F)(F)c1nc[c]s1 + [H]	119.0